Isomers, calculated (isolated molecules, 298.15 K)

C6H12N2S (±0.8 kJ/mol):

isomer,enthalpy above the lowest of these (kJ/mol)
C1C[C@H]2CNCS[C@H]2N1,0
C1C[C@H]2CNCS[C@@H]2N1,8

C13H25N3 (±1.1 kJ/mol):

isomer,enthalpy above the lowest of these (kJ/mol)
CN(C1CCCC1)[C@H]1NCN[C@H]2CCC[C@H]12,0
CN(C1CCCC1)[C@H]1NCN[C@H]2CCC[C@@H]12,5
CN(C1CCCC1)[C@H]1NCN[C@@H]2CCC[C@@H]21,9
CN(C1CCCC1)[C@H]1NCN[C@@H]2CCC[C@H]21,38

C6H6BrF3 (±0.8 kJ/mol):

isomer,enthalpy above the lowest of these (kJ/mol)
FC(F)(F)/C(=C/Br)C1CC1,0
FC(F)(F)/C(=C\Br)C1CC1,11

C12H9N7O3S (±1.4 kJ/mol):

isomer,enthalpy above the lowest of these (kJ/mol)
O=C(N/C(=N\O)ONc1nnsn1)c1ccnc2ccccc12,0
O=C(N/C(=N/O)ONc1nnsn1)c1ccnc2ccccc12,9

C18H25N3O (±1.3 kJ/mol):

isomer,enthalpy above the lowest of these (kJ/mol)
C#CCC(C)(C)/C(=C/c1cccnn1)[C@H]1CCC[C@]1(N)OC,0
C#CCC(C)(C)/C(=C\c1cccnn1)[C@H]1CCC[C@]1(N)OC,14
C#CCC(C)(C)/C(=C/c1cccnn1)[C@H]1CCC[C@@]1(N)OC,16
C#CCC(C)(C)/C(=C\c1cccnn1)[C@H]1CCC[C@@]1(N)OC,22

C10H14O2SSi (±3 kJ/mol):

isomer,enthalpy above the lowest of these (kJ/mol)
COc1ccc(COC(=S)C[SiH3])cc1,0
COc1ccc(CC(=S)OC[SiH3])cc1,25

C14H15N (±1 kJ/mol):

isomer,enthalpy above the lowest of these (kJ/mol)
CC(C)/C=C/C=C/c1ccc(C#N)cc1,0
CC(C)/C=C\C=C\c1ccc(C#N)cc1,5
CC(C)/C=C/C=C\c1ccc(C#N)cc1,10
CC(C)/C=C\C=C/c1ccc(C#N)cc1,16

C7H7N2O4P (±3 kJ/mol):

isomer,enthalpy above the lowest of these (kJ/mol)
O=[N+]([O-])[P@H]Cc1ccc([N+](=O)[O-])cc1,0
O=[N+]([O-])C[P@H]c1ccc([N+](=O)[O-])cc1,21